# Enthalpies of homolysis, calculated (gas phase, 298.15 K, from a machine-learned potential, ±0.02 eV)

## NCC(=O)c1cccc(-c2ccccc2)c1

| bond | radicals formed | enthalpy of homolysis (eV) |
| --- | --- | --- |
| C-C | NCC(=O)c1c[c]ccc1 + [c]1ccccc1 | 5.120 |
| C-H | NCC(=O)c1cccc(-c2cc[c]cc2)c1 + [H] | 4.902 |
| C-H | NCC(=O)c1cccc(-c2c[c]ccc2)c1 + [H] | 4.889 |
| C-H | NCC(=O)c1c[c]cc(-c2ccccc2)c1 + [H] | 4.886 |
| C-H | NCC(=O)c1cc[c]c(-c2ccccc2)c1 + [H] | 4.884 |
| C-H | NCC(=O)c1cccc(-c2[c]cccc2)c1 + [H] | 4.876 |
| C-H | NCC(=O)c1[c]ccc(-c2ccccc2)c1 + [H] | 4.855 |
| C-H | NCC(=O)c1[c]c(-c2ccccc2)ccc1 + [H] | 4.830 |
| N-H | [NH]CC(=O)c1cccc(-c2ccccc2)c1 + [H] | 4.346 |
| C-C | NC[C]=O + [c]1cccc(-c2ccccc2)c1 | 4.231 |
| C-N | [NH2] + [CH2]C(=O)c1cccc(-c2ccccc2)c1 | 3.500 |
| C-C | [CH2]N + O=[C]c1cccc(-c2ccccc2)c1 | 3.362 |
| C-H | N[CH]C(=O)c1cccc(-c2ccccc2)c1 + [H] | 3.278 |

## NCC(=O)c1cccc(C(N)=O)c1

| bond | radicals formed | enthalpy of homolysis (eV) |
| --- | --- | --- |
| C-H | NCC(=O)c1c[c]cc(C(N)=O)c1 + [H] | 4.907 |
| C-H | NCC(=O)c1[c]ccc(C(N)=O)c1 + [H] | 4.852 |
| C-H | NCC(=O)c1cc[c]c(C(N)=O)c1 + [H] | 4.823 |
| N-H | [NH]C(=O)c1cccc(C(=O)CN)c1 + [H] | 4.809 |
| C-H | NCC(=O)c1[c]c(C(N)=O)ccc1 + [H] | 4.783 |
| C-C | NCC(=O)c1c[c]ccc1 + N[C]=O | 4.367 |
| N-H | [NH]CC(=O)c1cccc(C(N)=O)c1 + [H] | 4.355 |
| C-N | NCC(=O)c1cccc([C]=O)c1 + [NH2] | 4.283 |
| C-C | NC[C]=O + NC(=O)c1c[c]ccc1 | 4.245 |
| C-N | [NH2] + [CH2]C(=O)c1cccc(C(N)=O)c1 | 3.496 |
| C-C | [CH2]N + NC(=O)c1cccc([C]=O)c1 | 3.381 |
| C-H | N[CH]C(=O)c1cccc(C(N)=O)c1 + [H] | 3.295 |

## NCC(=O)c1cccc(C2CC2)c1

| bond | radicals formed | enthalpy of homolysis (eV) |
| --- | --- | --- |
| C-C | NCC(=O)c1c[c]ccc1 + [CH]1CC1 | 4.903 |
| C-H | NCC(=O)c1c[c]cc(C2CC2)c1 + [H] | 4.891 |
| C-H | NCC(=O)c1cc[c]c(C2CC2)c1 + [H] | 4.874 |
| C-H | NCC(=O)c1[c]ccc(C2CC2)c1 + [H] | 4.859 |
| C-H | NCC(=O)c1[c]c(C2CC2)ccc1 + [H] | 4.855 |
| C-H | NCC(=O)c1cccc(C2[CH]C2)c1 + [H] | 4.706 |
| N-H | [NH]CC(=O)c1cccc(C2CC2)c1 + [H] | 4.342 |
| C-H | NCC(=O)c1cccc([C]2CC2)c1 + [H] | 4.251 |
| C-C | NC[C]=O + [c]1cccc(C2CC2)c1 | 4.241 |
| C-N | [NH2] + [CH2]C(=O)c1cccc(C2CC2)c1 | 3.502 |
| C-C | [CH2]N + O=[C]c1cccc(C2CC2)c1 | 3.359 |
| C-H | N[CH]C(=O)c1cccc(C2CC2)c1 + [H] | 3.284 |

## NCC(=O)c1cccc(C=O)c1

| bond | radicals formed | enthalpy of homolysis (eV) |
| --- | --- | --- |
| C-H | NCC(=O)c1cc[c]c(C=O)c1 + [H] | 4.924 |
| C-H | NCC(=O)c1c[c]cc(C=O)c1 + [H] | 4.906 |
| C-H | NCC(=O)c1[c]c(C=O)ccc1 + [H] | 4.879 |
| C-H | NCC(=O)c1[c]ccc(C=O)c1 + [H] | 4.853 |
| N-H | [NH]CC(=O)c1cccc(C=O)c1 + [H] | 4.363 |
| C-C | NCC(=O)c1c[c]ccc1 + [CH]=O | 4.280 |
| C-C | NC[C]=O + O=Cc1c[c]ccc1 | 4.221 |
| C-H | NCC(=O)c1cccc([C]=O)c1 + [H] | 3.955 |
| C-N | [NH2] + [CH2]C(=O)c1cccc(C=O)c1 | 3.487 |
| C-C | [CH2]N + O=[C]c1cccc(C=O)c1 | 3.385 |
| C-H | N[CH]C(=O)c1cccc(C=O)c1 + [H] | 3.239 |